Enthalpies of isomers (calculated, isolated molecules, 298.15 K)

C4H4N2S2 (±1.5 kJ/mol):

isomer	enthalpy above the lowest of these (kJ/mol)
Sc1ccc(S)nn1	104
Sc1ccnc(S)n1	0

C7H12S (±0.8 kJ/mol):

isomer	enthalpy above the lowest of these (kJ/mol)
SC/C=C\CC1CC1	5
SC/C=C/CC1CC1	0

C8H13NO2 (±0.9 kJ/mol):

isomer	enthalpy above the lowest of these (kJ/mol)
C1OC[C@H]2CC[C@@H]3CN[C@]32O1	236
C1OC[C@H]2CC[C@H]3CN[C@@]32O1	86
C1OC[C@H]2CC[C@H]3CN[C@]32O1	1
C1OC[C@H]2CC[C@@H]3CN[C@@]32O1	0

C14H25BrFOP (±1.2 kJ/mol):

isomer	enthalpy above the lowest of these (kJ/mol)
C[C@H]1[C@H](Br)[C@](C)(CO)[C@@H](F)[C@]2(P(C)C)CCC[C@@H]12	20
C[C@H]1[C@@H](Br)[C@@](C)(CO)[C@H](F)[C@@]2(P(C)C)CCC[C@H]12	5
C[C@H]1[C@H](Br)[C@](C)(CO)[C@@H](F)[C@@]2(P(C)C)CCC[C@@H]12	1
C[C@H]1[C@@H](Br)[C@@](C)(CO)[C@@H](F)[C@]2(P(C)C)CCC[C@H]12	0

C3H6BrN (±0.6 kJ/mol):

isomer	enthalpy above the lowest of these (kJ/mol)
C/N=C\CBr	18
C/N=C/CBr	0

C11H10O (±2 kJ/mol):

isomer	enthalpy above the lowest of these (kJ/mol)
C1=C[C@H]2[C@@H](C=C1)[C@@H]2c1ccco1	93
C1=CC=CC(c2ccco2)C=C1	73
C1=CC(Oc2ccccc2)C=C1	36
C1=CC(c2ccccc2)C=CO1	0

C20H31N3O (±1.4 kJ/mol):

isomer	enthalpy above the lowest of these (kJ/mol)
c1ncc2c(n1)C[C@H](CCC[C@H]1CCC[C@H]3CCOC[C@H]13)CCN2	18
c1ncc2c(n1)C[C@H](CCC[C@H]1CCC[C@@H]3CCOC[C@H]13)CCN2	13
c1ncc2c(n1)C[C@H](CCC[C@H]1CCC[C@H]3CCOC[C@@H]13)CCN2	9
c1ncc2c(n1)C[C@H](CCC[C@H]1CCC[C@@H]3CCOC[C@@H]13)CCN2	0

C8H12OS (±0.8 kJ/mol):

isomer	enthalpy above the lowest of these (kJ/mol)
O=C(/C=C\CS)CC1CC1	4
O=C(/C=C/CS)CC1CC1	0